# Acidities, calculated (isolated molecules, 298.15 K, machine-learned potential, ±0.5 kcal/mol)

## CC(=O)NCNC(=O)C(N)O

ion formed,atom,deprotonation enthalpy (kcal/mol)
CC(=O)NC[N-]C(=O)C(N)O,N,344.0
CC(=O)[N-]CNC(=O)C(N)O,N,349.9
CC(=O)NCNC(=O)C(N)[O-],O,355.4
[CH2-]C(=O)NCNC(=O)C(N)O,C,363.9
CC(=O)NCNC(=O)[C-](N)O,C,367.9
CC(=O)NCNC(=O)C([NH-])O,N,368.6

## C=COC(C=C)C(N)=O

ion formed,atom,deprotonation enthalpy (kcal/mol)
C=CO[C-](C=C)C(N)=O,C,354.1
C=COC(C=C)C([NH-])=O,N,354.7

## CSc1cccc(C(=O)NCC(F)(F)F)c1

ion formed,atom,deprotonation enthalpy (kcal/mol)
CSc1cccc(C(=O)[N-]CC(F)(F)F)c1,N,339.5